Reaction thermochemistry (calculated, isolated molecules, 298.15 K, ±0.7 kcal/mol):

reaction                                                                             type                                             heat of reaction (kcal/mol)  Gibbs energy of reaction (kcal/mol)
Nc1ccc([N+](=O)[O-])nc1 + 3 [H][H] = Nc1ccc(N)nc1 + 2 O                              reduction of the nitro group with hydrogen       -113.3                       -110.1
Nc1ccc([N+](=O)[O-])nc1 + O[N+](=O)[O-] = Nc1cnc([N+](=O)[O-])c([N+](=O)[O-])c1 + O  nitration of the aromatic ring with nitric acid  -18.8                        -17.3
O=C(O)c1ccc(Br)cn1 = Brc1cccnc1 + O=C=O                                              loss of carbon dioxide                           -3.6                         -14.6
O=C(O)c1ccc(Br)cn1 + O[N+](=O)[O-] = O=C(O)c1ncc(Br)cc1[N+](=O)[O-] + O              nitration of the aromatic ring with nitric acid  -17.6                        -16.4
O=C(O)c1ccc(Br)nc1 = Brc1ccccn1 + O=C=O                                              loss of carbon dioxide                           -5.1                         -15.7
O=C(O)c1ccc(Br)nc1 + CN = CNC(=O)c1ccc(Br)nc1 + O                                    condensation of the acid with methylamine        -6.3                         -5.7
O=C(O)c1ccc(C(=O)O)nc1 + C = Cc1ccc(C(=O)O)nc1 + O=CO                                exchange of groups with methane                  7.3                          4.6
O=C(O)c1ccc(C(=O)O)nc1 + CO = COC(=O)c1ccc(C(=O)O)nc1 + O                            esterification with methanol                     -5.5                         -4.2